**Computed electron affinities of radicals (isolated molecules, 298.15 K, machine-learned potential, ±2 kJ/mol)**

radical: anion, electron affinity (kJ/mol)
[CH2]S(=O)(=O)CNS(=O)(=O)CC1CC1: [CH2-]S(=O)(=O)CNS(=O)(=O)CC1CC1, 276
CS(=O)(=O)[CH]NS(=O)(=O)CC1CC1: CS(=O)(=O)[CH-]NS(=O)(=O)CC1CC1, 230
CS(=O)(=O)C[N]S(=O)(=O)CC1CC1: CS(=O)(=O)C[N-]S(=O)(=O)CC1CC1, 363
CS(=O)(=O)CNS(=O)(=O)[CH]C1CC1: CS(=O)(=O)CNS(=O)(=O)[CH-]C1CC1, 239
[CH2]S(=O)(=O)c1cccc(C2CC2)n1: [CH2-]S(=O)(=O)c1cccc(C2CC2)n1, 212
[O]B(O)C1CNCCC1F: [O-]B(O)C1CNCCC1F, 329
CC(C)CC[C](CC1CC1)S(C)(=O)=O: CC(C)CC[C-](CC1CC1)S(C)(=O)=O, 187
[CH2]S(=O)(=O)C(CCC(C)C)CC1CC1: [CH2-]S(=O)(=O)C(CCC(C)C)CC1CC1, 222